Conformers (computed, isolated molecules, atoms numbered as in the SMILES, hydrogens last, ±0.4 kJ/mol)

CS(=O)(=O)[C@@H]1CC[C@H](CC#N)C1

conformer	shape	ΔE (kJ/mol)
1	C1-S2-C5-C6 -179°; C7-C8-C9-C10 -177°	0.0
2	C1-S2-C5-C6 -69°; C7-C8-C9-C10 63°	1.6
3	C1-S2-C5-C6 57°; C7-C8-C9-C10 -59°	2.3
4	C1-S2-C5-C6 -179°; C7-C8-C9-C10 64°	2.5
5	C1-S2-C5-C6 -70°; C7-C8-C9-C10 180°	2.7

CS(=O)(=O)[C@@H]1CC[C@@H](CN)C1

conformer	shape	ΔE (kJ/mol)
1	C1-S2-C5-C6 -175°; C7-C8-C9-N10 177°; C8-C9-N10-H23 64°	0.0
2	C1-S2-C5-C6 -173°; C7-C8-C9-N10 57°; C8-C9-N10-H23 -78°	1.3
3	C1-S2-C5-C6 -62°; C7-C8-C9-N10 176°; C8-C9-N10-H23 180°	1.6
4	C1-S2-C5-C6 -62°; C7-C8-C9-N10 -65°; C8-C9-N10-H23 -60°	1.9
5	C1-S2-C5-C6 -61°; C7-C8-C9-N10 -64°; C8-C9-N10-H23 -174°	2.2